Bonds broken and formed, computed (isolated molecules, 298.15 K, bond dissociation enthalpies in kJ/mol, ±2 kJ/mol)

CSCC=CCC=O + hydrogen bromide (Br) → O=CCC=CBr + dimethyl sulfide (CSC)
Broken: C-C in CSCC=CCC=O 398.2, Br-H in hydrogen bromide (Br) 364.7
Formed: C-Br in O=CCC=CBr 340.3, C-H in dimethyl sulfide (CSC) 391.1
ΔH = 762.9 - 731.4 = 31.5 kJ/mol

CSCC=CCCN + water (O) → methanol (CO) + NCCC=CCS
Broken: C-S in CSCC=CCCN 311.2, O-H in water (O) 496.4
Formed: C-O in methanol (CO) 384.1, S-H in NCCC=CCS 366.6
ΔH = 807.6 - 750.7 = 56.9 kJ/mol